# Calculated geometry (gas phase, Å, at the energy minimum)

29
C12H12N2O2S
H -4.327 1.718 2.064
C -2.888 -0.041 -1.220
C 5.084 0.421 -0.139
C -2.120 0.410 1.024
H 0.969 -0.086 -0.321
H -3.200 2.931 1.403
C 4.250 -0.740 -0.294
N 1.699 -0.783 -0.345
H -1.801 -1.536 -2.302
H -0.292 -3.229 -0.629
H -3.578 0.182 -2.020
O 2.955 1.083 -0.102
C 2.980 -0.264 -0.262
O -3.986 1.600 0.018
H -2.190 0.943 1.960
C -1.023 -1.276 -0.320
H -4.937 3.038 1.044
C 1.326 -2.084 -0.448
H -0.481 -0.805 1.694
S 2.362 -3.375 -0.555
H 6.158 0.442 -0.117
H 4.417 2.542 0.094
N -0.024 -2.273 -0.472
C -4.108 2.358 1.208
H 4.539 -1.764 -0.411
C 4.263 1.487 -0.030
C -2.998 0.674 -0.024
C -1.901 -0.997 -1.370
C -1.147 -0.576 0.874

Structure: COc1ccc(NC(=S)Nc2ccco2)cc1

22
C8H10N2OS
O 2.505 1.299 -1.200
H 0.380 2.565 -0.731
C 0.332 -1.041 0.627
H -4.287 -0.596 -0.587
C -3.173 -0.824 1.061
H 4.088 0.204 -0.422
C 1.467 0.737 -0.532
C -0.779 -0.230 0.815
S -4.396 -1.428 2.013
C 1.462 -0.563 -0.034
H -1.776 -1.104 2.447
H 3.438 -0.386 -1.974
N -1.903 -0.722 1.525
H 4.370 1.125 -1.915
H -1.611 1.723 0.497
H 2.313 -1.214 -0.160
C 3.661 0.503 -1.381
H -2.612 -0.239 -0.827
N -3.384 -0.391 -0.202
C -0.758 1.081 0.330
H 0.316 -2.056 0.998
C 0.349 1.555 -0.350

Structure: COc1ccc(NC(N)=S)cc1

20
C3H10BN2O2PS
H -2.689 -0.835 3.860
H 1.301 2.658 -0.540
H 0.749 -0.123 -3.206
H 0.321 -2.188 3.126
H 1.918 1.813 -1.977
H -0.703 0.838 -3.540
H -1.194 0.109 0.938
H -0.863 -0.772 -2.829
C 1.023 2.196 -1.486
N 0.788 -0.272 -0.372
B -1.152 -1.035 2.708
H 0.571 2.957 -2.122
C 0.546 -0.877 0.828
P -0.205 0.878 -1.185
O -0.533 -1.917 3.512
O -2.367 -0.500 3.022
N -0.618 -0.555 1.439
C -0.251 0.127 -2.849
S 1.683 -1.943 1.436
H 1.675 -0.560 -0.763

Structure: CP(C)NC(=S)NB(O)O

19
C4H8F3N2PS
H -0.194 -0.543 -2.785
H -1.481 -1.186 -1.733
F 3.215 -1.683 2.126
S 0.631 2.285 1.521
H -1.850 0.025 -2.967
N 0.198 0.161 0.003
N 1.688 -0.115 1.767
H -2.299 1.723 0.683
F 3.038 -0.954 0.107
H -3.152 1.501 -0.850
P -0.791 1.099 -1.093
C -2.385 1.085 -0.195
C 0.837 0.719 1.046
F 1.507 -2.211 0.910
C -1.105 -0.296 -2.241
H 0.263 -0.838 -0.121
H -2.676 0.079 0.108
H 2.197 0.371 2.488
C 2.357 -1.222 1.227

Structure: CP(C)NC(=S)NC(F)(F)F

18
C4H9N2OPS
N -0.186 0.254 0.327
N -0.040 -0.351 2.560
C 1.648 0.322 -1.712
H -2.087 0.787 -1.819
C -1.041 -1.280 2.554
H 1.904 0.731 -2.690
C -1.098 0.462 -2.140
H 1.455 -0.746 -1.804
C 0.434 0.429 1.498
P 0.187 1.225 -1.079
H -1.052 -0.628 -2.136
S 1.695 1.463 1.767
H -0.944 0.814 -3.160
H -1.178 -1.739 3.541
H 0.459 -0.197 3.421
H -0.924 -0.446 0.316
O -1.717 -1.589 1.594
H 2.486 0.489 -1.038

Structure: CP(C)NC(=S)NC=O

19
C3H11N2PSSi
H -0.221 1.011 1.499
N -0.896 -1.606 -0.201
C 2.433 1.174 0.261
H -0.693 2.469 -1.386
H 3.159 1.577 -0.446
N -0.137 0.402 0.696
H -3.305 -2.769 -0.121
H 0.976 2.952 -1.714
H -1.473 -3.950 0.953
H -1.519 -3.697 -1.438
C 0.314 2.500 -0.975
Si -1.867 -3.064 -0.148
S -1.871 -0.973 2.152
H 2.277 1.903 1.058
H 0.317 3.117 -0.076
C -0.919 -0.713 0.813
P 0.883 0.799 -0.629
H -0.296 -1.388 -0.986
H 2.838 0.258 0.686

Structure: CP(C)NC(=S)N[SiH3]